# Computed enthalpies of isomers (gas phase, 298.15 K)

## C7H7F3 (±1.9 kJ/mol)

isomer: enthalpy above the lowest of these (kJ/mol)
- CC#C/C=C(\C)C(F)(F)F: 0.0
- C#CC/C(C)=C/C(F)(F)F: 32.9
- C#CC[C@@H]1C[C@H]1C(F)(F)F: 53.7

## C6H10O2S (±0.8 kJ/mol)

- C=C[C@@H]1C[C@H]1S(C)(=O)=O: 0.0
- C=C[C@@H]1C[C@@H]1S(C)(=O)=O: 0.1

## C13H21N5OS (±1.3 kJ/mol)

- CC(=O)N[C@@H]1CCCC[C@@H]2CS[C@H](Cn3cnnn3)[C@H]21: 0.0
- CC(=O)N[C@@H]1CCCC[C@@H]2CS[C@@H](Cn3cnnn3)[C@H]21: 10.6
- CC(=O)N[C@@H]1CCCC[C@@H]2CS[C@@H](Cn3cnnn3)[C@@H]21: 15.7
- CC(=O)N[C@@H]1CCCC[C@@H]2CS[C@H](Cn3cnnn3)[C@@H]21: 27.6

## C7H13NO3S (±0.9 kJ/mol)

- CO[C@@H]1CC[C@H](S)[C@@H]([N+](=O)[O-])C1: 0.0
- CO[C@@H]1CC[C@@H](S)[C@@H]([N+](=O)[O-])C1: 2.7
- CO[C@@H]1CC[C@@H](S)[C@H]([N+](=O)[O-])C1: 2.9
- CO[C@@H]1CC[C@H](S)[C@H]([N+](=O)[O-])C1: 8.8

## C11H23N2O2P (±1.1 kJ/mol)

- CO[C@@H]1CN(P(C)C)C[C@]1(/C=N/O)C(C)C: 0.0
- CO[C@@H]1CN(P(C)C)C[C@@]1(/C=N/O)C(C)C: 5.2
- CO[C@@H]1CN(P(C)C)C[C@@]1(/C=N\O)C(C)C: 12.0
- CO[C@@H]1CN(P(C)C)C[C@]1(/C=N\O)C(C)C: 13.8

## C18H25N3O2 (±4 kJ/mol)

- CC(=O)NCc1nccn1[C@@H](O)C(C)(C)CCc1ccccc1: 0.0
- N#C[C@@H]1C[C@H]2NC[C@@H](C(=O)O)[C@@H]2CC[C@H]1CCCc1ccc[nH]1: 38.6
- COC(=O)c1cccc(C#C[C@]2(NN)CC[C@@H](C(C)C)CC2)n1: 272.7

## C10H13N3O4 (±3 kJ/mol)

- COC(=O)CN(C)c1ncc(C)nc1C(=O)O: 0.0
- CC(=O)N[C@@](N)(O)Cc1ccc([N+](=O)[O-])cc1: 175.2
- O=C[C@@H]1NCCCC[C@H]1OC(=O)c1ncon1: 188.0
- N[C@@H](CO)C(=O)NCc1ccc([N+](=O)[O-])cc1: 237.4
- COc1ccc(CNC(=O)[C@@H](N)[N+](=O)[O-])cc1: 272.2
- COCNC(=O)[C@@H](N)c1ccc([N+](=O)[O-])cc1: 282.7

## C9H13NS (±2 kJ/mol)

- Cc1ccc(CSCN)cc1: 0.0
- CSc1cncc(C(C)C)c1: 10.0
- CSc1cnccc1C(C)C: 11.1
- CSc1ccncc1C(C)C: 13.3
- CSc1ccc(N(C)C)cc1: 51.3
- C#CN1CCCCC[C@@H]2S[C@@H]21: 272.9